Conformers (calculated, isolated molecules, atoms numbered as in the SMILES, hydrogens last, from a machine-learned potential, ±0.1 kcal/mol)

**COC(=O)C/C=C\c1cccc(OC(C)=O)c1**

conformer,shape,relative energy (kcal/mol)
1,C1-O2-C3-O4 -6°; O2-C3-C5-C6 160°; C3-C5-C6-C7 101°; C6-C7-C8-C9 132°; C11-C12-O13-C14 -132°,0.00
2,C1-O2-C3-O4 2°; O2-C3-C5-C6 71°; C3-C5-C6-C7 103°; C6-C7-C8-C9 143°; C11-C12-O13-C14 111°,1.34
3,C1-O2-C3-O4 -1°; O2-C3-C5-C6 -175°; C3-C5-C6-C7 146°; C6-C7-C8-C9 -143°; C11-C12-O13-C14 127°,1.38
4,C1-O2-C3-O4 2°; O2-C3-C5-C6 74°; C3-C5-C6-C7 104°; C6-C7-C8-C9 142°; C11-C12-O13-C14 103°,1.38
5,C1-O2-C3-O4 -5°; O2-C3-C5-C6 -40°; C3-C5-C6-C7 -37°; C6-C7-C8-C9 144°; C11-C12-O13-C14 -72°,1.74

**OB(O)C1=CC1**

conformer,shape,relative energy (kcal/mol)
1,H7-O1-B2-O3 0°; O1-B2-O3-H8 180°; O1-B2-C4-C5 0°,0.00
2,H7-O1-B2-O3 180°; O1-B2-O3-H8 180°; O1-B2-C4-C5 180°,1.05
3,H7-O1-B2-O3 0°; O1-B2-O3-H8 0°; O1-B2-C4-C5 3°,3.85

**COCC(O)(O)Cc1ccccc1**

conformer,shape,relative energy (kcal/mol)
1,C1-O2-C3-C4 94°; O2-C3-C4-O5 -74°; C3-C4-O5-H19 178°; C3-C4-O6-H20 -41°; C3-C4-C7-C8 172°; hydrogen bond O6-H···O2 2.15 Å,0.00
2,C1-O2-C3-C4 -179°; O2-C3-C4-O5 61°; C3-C4-O5-H19 -42°; C3-C4-O6-H20 48°; C3-C4-C7-C8 -53°; hydrogen bond O5-H···O2 2.23 Å; hydrogen bond O6-H···O2 2.26 Å,0.42
3,C1-O2-C3-C4 -178°; O2-C3-C4-O5 62°; C3-C4-O5-H19 -43°; C3-C4-O6-H20 47°; C3-C4-C7-C8 -50°; hydrogen bond O5-H···O2 2.24 Å; hydrogen bond O6-H···O2 2.25 Å,0.43
4,C1-O2-C3-C4 -180°; O2-C3-C4-O5 -74°; C3-C4-O5-H19 180°; C3-C4-O6-H20 -46°; C3-C4-C7-C8 171°; hydrogen bond O6-H···O2 2.13 Å,0.52
5,C1-O2-C3-C4 95°; O2-C3-C4-O5 -74°; C3-C4-O5-H19 166°; C3-C4-O6-H20 -37°; C3-C4-C7-C8 -55°; hydrogen bond O6-H···O2 2.11 Å,1.06

**COc1ccc(-c2cc(B(O)O)no2)cc1**

conformer,shape,relative energy (kcal/mol)
1,C1-O2-C3-C4 180°; C5-C6-C7-C8 5°; C8-C9-B10-O11 1°; C9-B10-O11-H23 180°; C9-B10-O12-H24 0°,0.00
2,C1-O2-C3-C4 0°; C5-C6-C7-C8 -4°; C8-C9-B10-O11 180°; C9-B10-O11-H23 0°; C9-B10-O12-H24 180°,0.12
3,C1-O2-C3-C4 180°; C5-C6-C7-C8 6°; C8-C9-B10-O11 2°; C9-B10-O11-H23 1°; C9-B10-O12-H24 0°,3.01

**CC(C)[C@@H](CCCc1ccccc1)C[N+](=O)[O-]**

conformer,shape,relative energy (kcal/mol)
1,C1-C2-C4-C5 66°; C2-C4-C5-C6 -174°; C4-C5-C6-C7 55°; C5-C6-C7-C8 56°; C6-C7-C8-C9 64°,0.00
2,C1-C2-C4-C5 175°; C2-C4-C5-C6 59°; C4-C5-C6-C7 178°; C5-C6-C7-C8 -179°; C6-C7-C8-C9 90°,0.39
3,C1-C2-C4-C5 61°; C2-C4-C5-C6 -175°; C4-C5-C6-C7 51°; C5-C6-C7-C8 54°; C6-C7-C8-C9 60°,1.07
4,C1-C2-C4-C5 163°; C2-C4-C5-C6 -170°; C4-C5-C6-C7 170°; C5-C6-C7-C8 -63°; C6-C7-C8-C9 112°,1.32
5,C1-C2-C4-C5 178°; C2-C4-C5-C6 49°; C4-C5-C6-C7 -176°; C5-C6-C7-C8 64°; C6-C7-C8-C9 71°,1.42

**CSC/N=C\CC(C)=O**

conformer,shape,relative energy (kcal/mol)
1,C1-S2-C3-N4 51°; S2-C3-N4-C5 64°; N4-C5-C6-C7 -97°; C5-C6-C7-C8 163°,0.00
2,C1-S2-C3-N4 61°; S2-C3-N4-C5 81°; N4-C5-C6-C7 -128°; C5-C6-C7-C8 114°,0.37
3,C1-S2-C3-N4 61°; S2-C3-N4-C5 84°; N4-C5-C6-C7 -173°; C5-C6-C7-C8 162°,0.57